Computed forces (±0.009 eV/Å), one bond to hydrogen stretched or pressed. Atoms in the order of the SMILES, hydrogens last

| molecule | bond | relaxed length (Å) | length (Å) | force on H, away from its neighbour (eV/Å) | energy above the relaxed shape (eV) |
| --- | --- | --- | --- | --- | --- |
| CP(C)[C@H]1C(=O)OC[C@@H]1c1ccc([N+](=O)[O-])cc1 | C3–H22 | 1.090 | 0.960 | 6.336 | 0.361 |
| C=C/C=C\O[C@H](C=C)c1ccc([N+](=O)[O-])cc1 | C8–H26 | 1.080 | 1.404 | -4.816 | 1.053 |
| CS(=O)(=O)CC(=O)NCF | C1–H12 | 1.088 | 1.305 | -4.052 | 0.537 |
| Nc1ccc(/C=C\P)cc1 | P8–H18 | 1.412 | 1.242 | 5.476 | 0.403 |